# Calculated conformers (gas phase, atoms numbered as in the SMILES, hydrogens last, ±0.004 eV)

## C=Cc1cc(CC(=O)[C@H]2c3scnc3[C@H](CN)C[C@H]2C=C)cnn1

conformer	shape	energy above the lowest (eV)
1	C1-C2-C3-C4 -5°; C4-C5-C6-C7 48°; C5-C6-C7-O8 -105°; C6-C7-C9-C10 -76°; C14-C15-C16-N17 170°	0.000
2	C1-C2-C3-C4 19°; C4-C5-C6-C7 -114°; C5-C6-C7-O8 -92°; C6-C7-C9-C10 -56°; C14-C15-C16-N17 174°	0.011
3	C1-C2-C3-C4 9°; C4-C5-C6-C7 -58°; C5-C6-C7-O8 37°; C6-C7-C9-C10 -30°; C14-C15-C16-N17 73°; hydrogen bond N17-H···N13 2.30 Å	0.017
4	C1-C2-C3-C4 -2°; C4-C5-C6-C7 69°; C5-C6-C7-O8 -104°; C6-C7-C9-C10 102°; C14-C15-C16-N17 73°; hydrogen bond N17-H···N13 2.29 Å	0.036
5	C1-C2-C3-C4 9°; C4-C5-C6-C7 -56°; C5-C6-C7-O8 14°; C6-C7-C9-C10 103°; C14-C15-C16-N17 -62°	0.048

## C=Cc1cc(CC(=O)[C@H]2c3scnc3[C@@H](CN)C[C@H]2C=C)cnn1

conformer	shape	energy above the lowest (eV)
1	C1-C2-C3-C4 179°; C4-C5-C6-C7 50°; C5-C6-C7-O8 -84°; C6-C7-C9-C10 -38°; C14-C15-C16-N17 51°	0.000
2	C1-C2-C3-C4 -179°; C4-C5-C6-C7 72°; C5-C6-C7-O8 -103°; C6-C7-C9-C10 108°; C14-C15-C16-N17 54°	0.086
3	C1-C2-C3-C4 180°; C4-C5-C6-C7 58°; C5-C6-C7-O8 -84°; C6-C7-C9-C10 -46°; C14-C15-C16-N17 -71°; hydrogen bond N17-H···N13 2.28 Å	0.095
4	C1-C2-C3-C4 -180°; C4-C5-C6-C7 -54°; C5-C6-C7-O8 99°; C6-C7-C9-C10 -23°; C14-C15-C16-N17 -76°; hydrogen bond N17-H···N13 2.29 Å	0.104
5	C1-C2-C3-C4 178°; C4-C5-C6-C7 66°; C5-C6-C7-O8 -16°; C6-C7-C9-C10 137°; C14-C15-C16-N17 53°	0.109

## C=Cc1cc(CC(=O)[C@H]2c3scnc3[C@@H](CN)C[C@@H]2C=C)cnn1

conformer	shape	energy above the lowest (eV)
1	C1-C2-C3-C4 -15°; C4-C5-C6-C7 118°; C5-C6-C7-O8 86°; C6-C7-C9-C10 32°; C14-C15-C16-N17 62°	0.000
2	C1-C2-C3-C4 178°; C4-C5-C6-C7 -58°; C5-C6-C7-O8 93°; C6-C7-C9-C10 18°; C14-C15-C16-N17 -176°	0.036
3	C1-C2-C3-C4 -1°; C4-C5-C6-C7 51°; C5-C6-C7-O8 -94°; C6-C7-C9-C10 -26°; C14-C15-C16-N17 -75°; hydrogen bond N17-H···N13 2.26 Å	0.078
4	C1-C2-C3-C4 4°; C4-C5-C6-C7 -62°; C5-C6-C7-O8 -5°; C6-C7-C9-C10 132°; C14-C15-C16-N17 65°	0.106
5	C1-C2-C3-C4 179°; C4-C5-C6-C7 43°; C5-C6-C7-O8 23°; C6-C7-C9-C10 -50°; C14-C15-C16-N17 -73°	0.159

## C#C[C@H]1CSC[C@H]2C[C@H](CNCN)CC[C@@]21C=C

conformer	shape	energy above the lowest (eV)
1	C8-C9-C10-N11 176°; C9-C10-N11-C12 -178°; C10-N11-C12-N13 -178°; N11-C12-N13-H34 50°; C15-C16-C17-C18 -99°; C2 on C3 equatorial; C8 on C7 equatorial; C15 on C16 equatorial; C17 on C16 axial; C6 on C7 equatorial; C10 on C9 axial; C17 on C16 axial; C3 on C16 equatorial	0.000
2	C8-C9-C10-N11 57°; C9-C10-N11-C12 -97°; C10-N11-C12-N13 -174°; N11-C12-N13-H34 47°; C15-C16-C17-C18 -25°; C2 on C3 equatorial; C8 on C7 equatorial; C15 on C16 equatorial; C17 on C16 axial; C6 on C7 equatorial; C10 on C9 axial; C17 on C16 axial; C3 on C16 equatorial	0.036
3	C8-C9-C10-N11 -64°; C9-C10-N11-C12 172°; C10-N11-C12-N13 179°; N11-C12-N13-H34 -68°; C15-C16-C17-C18 -96°; C2 on C3 equatorial; C8 on C7 equatorial; C15 on C16 equatorial; C17 on C16 axial; C6 on C7 equatorial; C10 on C9 axial; C17 on C16 axial; C3 on C16 equatorial	0.097
4	C8-C9-C10-N11 59°; C9-C10-N11-C12 180°; C10-N11-C12-N13 78°; N11-C12-N13-H34 -70°; C15-C16-C17-C18 -13°	0.142
5	C8-C9-C10-N11 173°; C9-C10-N11-C12 -177°; C10-N11-C12-N13 -177°; N11-C12-N13-H34 -68°; C15-C16-C17-C18 -9°	0.147

## C[S@](=O)[C@H]1N[C@H]1Br

conformer	shape	energy above the lowest (eV)
1	C1-S2-C4-N5 105°; hydrogen bond N5-H···O3 2.09 Å	0.000
2	C1-S2-C4-N5 -153°	0.088
3	C1-S2-C4-N5 -155°	0.088
4	C1-S2-C4-N5 -11°	0.254

## C[S@](=O)[C@H]1N[C@@H]1Br

conformer	shape	energy above the lowest (eV)
1	C1-S2-C4-N5 85°; hydrogen bond N5-H···O3 2.23 Å	0.000
2	C1-S2-C4-N5 57°	0.124
3	C1-S2-C4-N5 -159°	0.178